Geometry and vibrations, calculated (gas phase, Å, at the energy minimum)

NC(=O)CCC(=O)[N+](=O)[O-], C4H6N2O4

16
C4H6N2O4
H 0.2749 -0.1321 -2.1295
H 1.4862 -0.7892 -0.0059
O 2.7464 0.1624 1.9642
N 1.6282 0.5232 2.3056
C -0.0916 0.1599 -1.1451
C 1.0601 0.1985 -0.1609
N -2.2819 -0.8548 -1.4235
C -1.1344 -0.8515 -0.6998
H -0.5541 1.1421 -1.2447
H 1.8689 0.8407 -0.5119
O 1.2496 0.7563 3.4317
H -3.0290 -1.4489 -1.1131
C 0.5980 0.7289 1.1580
O -0.9306 -1.6244 0.2156
O -0.3998 1.3030 1.4237
H -2.4910 -0.1142 -2.0644

Harmonic vibrations (cm^-1): 14, 40, 52, 93, 205, 258, 265, 295, 364, 391, 467, 496, 531, 592, 622, 680, 718, 807, 841, 950, 988, 1032, 1082, 1105, 1212, 1251, 1309, 1362, 1392, 1433, 1445, 1469, 1626, 1634, 1773, 1893, 3062, 3078, 3110, 3142, 3608, 3744
Zero-point energy: 301.7 kJ/mol
Entropy at 298.15 K (vibrations below 60 cm^-1 counted as 60): 422.5 J/(mol K)
Rotational constants (GHz): 3.040, 0.733, 0.702

NC(=O)c1cc(O)ccn1, C6H6N2O2

16
C6H6N2O2
H 1.0519 -3.7432 0.2169
C -0.8350 1.6240 0.1989
H 1.6637 -2.3478 -0.6539
H -1.6117 -0.0887 1.2922
H 1.8402 1.3625 -1.8317
C 0.0489 -2.0056 0.5316
C -0.8726 0.2968 0.6035
C 0.0875 -0.5648 0.0943
O -0.7971 -2.4102 1.3098
N 1.0466 -0.2036 -0.7616
C 1.0609 1.0784 -1.1373
N 1.0163 -2.7685 -0.0119
H -2.3398 2.1392 1.2348
C 0.1537 2.0266 -0.6926
H 0.2045 3.0525 -1.0238
O -1.7179 2.5524 0.6307

Harmonic vibrations (cm^-1): 66, 151, 194, 231, 301, 357, 408, 413, 433, 509, 548, 564, 619, 657, 727, 759, 801, 858, 904, 944, 990, 1014, 1096, 1106, 1143, 1196, 1287, 1313, 1350, 1398, 1482, 1519, 1598, 1642, 1654, 1765, 3184, 3200, 3222, 3596, 3746, 3830
Zero-point energy: 315.7 kJ/mol
Entropy at 298.15 K (vibrations below 60 cm^-1 counted as 60): 379.0 J/(mol K)
Rotational constants (GHz): 2.775, 0.979, 0.723

CC(=O)N[C@H]1c2cncnc2N(C(=O)Oc2cnno2)C[C@H]1C, C13H14N6O4

37
C13H14N6O4
C 0.9452 2.9183 -0.4967
H 2.1369 0.9676 1.2264
N 0.6698 -2.6287 2.3521
C 0.6666 -0.5846 1.0919
N -1.9627 -4.0549 -5.0455
H -1.3271 1.2732 -0.2043
N -1.1650 -4.8882 -4.5635
O -0.5157 -4.2652 -3.4227
C -0.5444 0.9387 -0.8920
H 0.1485 3.4051 0.0658
C 1.0335 -1.3585 2.1857
C 0.2084 3.1608 3.8994
O -0.5483 -2.3353 -2.3332
H 1.8944 3.2516 -0.0823
H -2.5433 -2.0245 -4.6077
H -0.8462 2.8986 3.8483
H -0.7802 1.3305 -1.8761
C -1.0175 -1.0666 -2.1607
N 0.3824 1.6152 2.0311
N -0.5605 -0.5222 -0.9864
C -0.1097 -3.1195 1.3880
C -1.9433 -2.8705 -4.3499
H 1.5692 0.9475 -1.0673
H 0.3171 4.2409 3.8535
C 0.8210 1.4061 -0.4141
O 2.1851 2.8627 2.5876
N -0.5350 -2.4901 0.2987
C 1.0761 0.8632 0.9961
H 0.6139 2.8252 4.8518
C -0.1244 -1.2340 0.1379
H -0.4441 -4.1410 1.5068
H 1.6567 -0.9237 2.9596
H 0.8782 3.2471 -1.5327
O -1.6783 -0.4808 -2.9731
H -0.5473 1.3399 2.2930
C -1.0360 -3.0544 -3.3555
C 1.0263 2.5503 2.7901

Harmonic vibrations (cm^-1): 16, 27, 32, 37, 56, 59, 71, 77, 110, 123, 154, 189, 208, 216, 246, 262, 289, 323, 327, 347, 371, 379, 402, 412, 422, 445, 510, 572, 583, 612, 616, 630, 650, 679, 680, 706, 713, 759, 775, 805, 808, 828, 880, 884, 947, 952, 965, 972, 990, 1011, 1017, 1034, 1054, 1059, 1081, 1116, 1119, 1135, 1157, 1164, 1201, 1205, 1242, 1247, 1260, 1277, 1280, 1320, 1328, 1361, 1376, 1381, 1393, 1407, 1412, 1416, 1425, 1440, 1449, 1479, 1486, 1495, 1501, 1510, 1521, 1533, 1602, 1619, 1637, 1751, 1804, 3023, 3039, 3044, 3058, 3079, 3117, 3136, 3140, 3150, 3154, 3161, 3197, 3346, 3644
Zero-point energy: 739.9 kJ/mol
Entropy at 298.15 K (vibrations below 60 cm^-1 counted as 60): 627.9 J/(mol K)
Rotational constants (GHz): 0.610, 0.134, 0.116

C#CC[C@H]1O[C@H]1c1ccccc1, C11H10O

22
C11H10O
C 0.3121 -2.1068 -0.7628
C -0.3543 -2.0913 0.5885
H 1.1403 3.9233 -0.3945
C -0.6846 -2.0863 -1.8316
O 0.4894 -1.8320 1.7081
C 1.3283 0.7756 0.8534
H 2.8014 2.2554 0.3662
C -1.5306 -2.0706 -2.6894
H 0.9238 -3.0061 -0.8479
H -1.3329 -0.8235 2.0729
C -0.5037 -0.8582 1.3737
C -0.9624 1.4131 0.4758
C -0.5432 2.6527 0.0102
H 0.9753 -1.2476 -0.8552
C 1.7467 2.0197 0.3909
C 0.8139 2.9582 -0.0342
H -2.2653 -2.0550 -3.4553
H -2.0179 1.1759 0.5101
C -0.0281 0.4651 0.8928
H 2.0443 0.0407 1.1928
H -1.2733 3.3793 -0.3168
H -1.0793 -2.8816 0.7525

Harmonic vibrations (cm^-1): 28, 41, 101, 128, 206, 238, 329, 354, 385, 410, 444, 495, 544, 625, 633, 645, 659, 712, 758, 804, 833, 864, 904, 934, 966, 978, 993, 1009, 1017, 1048, 1053, 1100, 1108, 1157, 1173, 1195, 1222, 1248, 1283, 1321, 1332, 1351, 1403, 1474, 1479, 1493, 1537, 1632, 1656, 2178, 3056, 3104, 3126, 3139, 3174, 3183, 3194, 3204, 3210, 3463
Zero-point energy: 462.6 kJ/mol
Entropy at 298.15 K (vibrations below 60 cm^-1 counted as 60): 424.7 J/(mol K)
Rotational constants (GHz): 1.448, 0.673, 0.559

O=C(Nc1cccc(/N=N/C2CCCCC2)c1)Nc1nnsn1, C14H17N7OS

40
C14H17N7OS
C 1.1417 -1.3292 2.9060
N 5.1490 5.4545 2.0270
C -2.0713 -1.3394 -1.6456
H -1.9366 -3.4650 -1.8320
H -1.8105 -0.4427 -2.2173
C 2.0041 -0.2436 3.0638
N 4.9505 6.2588 1.0405
H -3.7341 -0.3850 -0.6708
H -4.2828 -0.4747 -3.0869
C 1.1754 0.6543 0.9855
C 0.3003 -1.4407 1.8121
N -0.4839 -0.4171 -0.3323
N 3.5145 4.2916 0.8956
C 2.0184 0.7559 2.0939
N 4.4334 3.4107 2.9115
H 2.6529 -0.1731 3.9196
N 2.8398 1.8966 2.1476
H 5.1069 3.6041 3.6344
H -3.7441 -2.1420 -0.5824
H -4.3910 -3.4988 -2.7139
H -4.7758 -2.6297 -4.1903
C -2.6730 -2.6605 -3.6945
C -4.4423 -1.3645 -2.4707
N -1.2616 -1.3833 -0.4295
C 4.3291 4.3485 1.9293
S 3.7880 5.6479 0.0416
H -2.4484 -1.8196 -4.3570
H 1.1369 -2.1001 3.6636
H 1.1676 1.4167 0.2169
H 2.7352 2.5616 1.3942
O 4.0263 1.5321 4.0812
C -4.1452 -2.6087 -3.3007
H -2.4602 -3.5708 -4.2561
C 3.7521 2.1956 3.1047
C -1.7722 -2.5894 -2.4659
H -0.7203 -2.5920 -2.7552
H -5.4885 -1.3520 -2.1633
C -3.5411 -1.2943 -1.2423
C 0.3267 -0.4323 0.8489
H -0.3658 -2.2803 1.6892

Harmonic vibrations (cm^-1): 11, 18, 33, 39, 46, 71, 77, 87, 102, 136, 186, 203, 227, 252, 279, 285, 292, 293, 353, 394, 406, 435, 450, 450, 478, 515, 532, 535, 565, 568, 623, 636, 649, 667, 701, 732, 746, 761, 762, 802, 813, 815, 850, 863, 867, 890, 895, 908, 919, 940, 945, 952, 989, 1007, 1013, 1044, 1051, 1069, 1082, 1093, 1104, 1110, 1122, 1159, 1186, 1194, 1197, 1207, 1270, 1278, 1285, 1291, 1297, 1324, 1333, 1335, 1340, 1357, 1372, 1386, 1388, 1389, 1399, 1463, 1488, 1492, 1494, 1499, 1503, 1512, 1523, 1572, 1589, 1615, 1658, 1661, 1787, 3018, 3020, 3023, 3027, 3030, 3034, 3078, 3078, 3081, 3084, 3089, 3181, 3193, 3227, 3256, 3531, 3630
Zero-point energy: 832.4 kJ/mol
Entropy at 298.15 K (vibrations below 60 cm^-1 counted as 60): 624.3 J/(mol K)
Rotational constants (GHz): 0.430, 0.079, 0.069

CSc1cccc(/C=C\CC(C)(C)C)c1, C14H20S

35
C14H20S
H 1.7501 -0.8965 4.8178
H 4.2502 1.2201 -1.4183
C -0.7488 -1.5001 -1.0366
H 4.4641 1.2517 1.0379
C 3.6780 0.6764 0.5674
C 3.5551 0.6554 -0.8130
H -2.1349 -1.1886 0.5407
H -1.4024 -2.1264 -1.6333
H 0.8793 -2.2186 -2.1137
C -2.1929 0.5734 -0.6927
H -3.5974 0.7196 0.9564
C 1.6366 -0.8005 -0.6456
H -0.6980 -0.1787 0.6462
C 2.7880 -0.0586 1.3575
H -3.9353 -0.6262 -1.1819
C -1.2142 1.4942 -1.4168
C -1.4244 -0.6002 -0.0484
H 2.4520 -0.0924 -2.4995
H 1.7237 -1.9881 3.4241
C -2.8831 1.3508 0.4249
H -3.4245 2.2070 0.0199
H -0.6978 0.9678 -2.2194
H -1.7421 2.3449 -1.8504
C -3.2457 0.0632 -1.6731
H 1.0942 -1.3906 1.3335
C 2.5454 -0.0831 -1.4218
C 0.5616 -1.5685 -1.3058
H -2.1544 1.7228 1.1469
H 0.7123 -0.5167 3.4331
H -3.8286 0.8961 -2.0688
H -2.7895 -0.4530 -2.5175
C 1.6642 -0.9478 3.7352
H -0.4595 1.8767 -0.7274
C 1.7771 -0.7957 0.7460
S 3.0414 0.0100 3.0967

Harmonic vibrations (cm^-1): 18, 22, 43, 47, 98, 116, 177, 196, 219, 231, 256, 268, 275, 296, 325, 337, 348, 398, 405, 406, 431, 439, 466, 519, 574, 662, 689, 713, 727, 753, 782, 811, 879, 901, 910, 914, 944, 951, 956, 961, 975, 990, 990, 1002, 1012, 1014, 1057, 1082, 1107, 1124, 1183, 1189, 1225, 1239, 1270, 1281, 1297, 1327, 1340, 1346, 1360, 1401, 1402, 1427, 1438, 1449, 1476, 1483, 1486, 1490, 1493, 1494, 1510, 1511, 1514, 1523, 1615, 1635, 1693, 3019, 3020, 3023, 3028, 3044, 3092, 3095, 3097, 3099, 3102, 3107, 3111, 3135, 3140, 3147, 3161, 3177, 3184, 3201, 3210
Zero-point energy: 796.2 kJ/mol
Entropy at 298.15 K (vibrations below 60 cm^-1 counted as 60): 537.9 J/(mol K)
Rotational constants (GHz): 0.782, 0.303, 0.260